## Vibrations (calculated, gas phase, harmonic)

### CO/C=C/c1nnc(OCS[C@H]2CCCO2)s1, C10H14N2O3S2

Harmonic vibrations (cm^-1): 20, 34, 49, 56, 62, 74, 86, 100, 138, 192, 229, 234, 261, 267, 291, 304, 352, 405, 410, 434, 486, 515, 592, 602, 616, 620, 677, 711, 731, 750, 759, 823, 829, 864, 912, 937, 942, 956, 958, 965, 980, 984, 1052, 1098, 1108, 1116, 1184, 1203, 1215, 1226, 1246, 1254, 1270, 1284, 1291, 1296, 1304, 1328, 1330, 1348, 1360, 1369, 1388, 1460, 1473, 1491, 1504, 1506, 1507, 1520, 1524, 1549, 1698, 3015, 3030, 3065, 3072, 3096, 3101, 3113, 3124, 3130, 3137, 3169, 3169, 3189, 3219
Zero-point energy: 636.0 kJ/mol
Entropy at 298.15 K (vibrations below 60 cm^-1 counted as 60): 567.4 J/(mol K)
Rotational constants (GHz): 0.720, 0.196, 0.170

### COCC#C/C(C#N)=C(/c1nnsc1S[C@H](/C=N/O)SC)N(C)C, C14H17N5O2S3

Harmonic vibrations (cm^-1): 17, 24, 37, 40, 46, 64, 70, 73, 83, 93, 106, 109, 129, 137, 146, 151, 159, 175, 184, 200, 215, 216, 228, 234, 245, 268, 279, 293, 311, 332, 361, 372, 380, 398, 407, 410, 436, 437, 476, 540, 544, 551, 558, 567, 615, 619, 666, 725, 732, 736, 781, 811, 843, 898, 935, 954, 964, 980, 984, 1000, 1025, 1035, 1086, 1095, 1129, 1145, 1147, 1164, 1169, 1178, 1185, 1219, 1231, 1258, 1283, 1291, 1302, 1311, 1323, 1363, 1389, 1434, 1439, 1456, 1464, 1471, 1472, 1489, 1491, 1492, 1494, 1497, 1505, 1509, 1516, 1548, 1613, 1689, 2251, 2276, 2998, 3000, 3036, 3040, 3047, 3067, 3102, 3102, 3108, 3115, 3136, 3144, 3149, 3152, 3155, 3176, 3835
Zero-point energy: 796.4 kJ/mol
Entropy at 298.15 K (vibrations below 60 cm^-1 counted as 60): 756.3 J/(mol K)
Rotational constants (GHz): 0.250, 0.163, 0.149

### COCC#C[C@]1(Cl)N[C@H]2CCC[C@H]2C[C@H](C)[C@H]1S, C14H22ClNOS

Harmonic vibrations (cm^-1): 10, 23, 45, 53, 77, 104, 124, 133, 146, 181, 194, 209, 217, 243, 246, 255, 283, 298, 306, 327, 351, 368, 391, 433, 441, 476, 520, 542, 563, 581, 610, 635, 670, 737, 766, 822, 845, 877, 881, 910, 926, 936, 942, 949, 961, 973, 1010, 1023, 1027, 1033, 1057, 1068, 1099, 1119, 1148, 1159, 1174, 1184, 1186, 1200, 1207, 1219, 1223, 1247, 1257, 1267, 1298, 1301, 1315, 1324, 1337, 1343, 1344, 1355, 1368, 1381, 1384, 1390, 1402, 1414, 1476, 1487, 1489, 1489, 1495, 1498, 1499, 1501, 1512, 1516, 1517, 2297, 2702, 2966, 2998, 3004, 3024, 3029, 3033, 3034, 3036, 3040, 3041, 3052, 3059, 3098, 3100, 3103, 3104, 3108, 3110, 3142, 3146, 3534
Zero-point energy: 895.3 kJ/mol
Entropy at 298.15 K (vibrations below 60 cm^-1 counted as 60): 596.6 J/(mol K)
Rotational constants (GHz): 0.375, 0.280, 0.201